**Proton affinities, calculated (gas phase, 298.15 K, ±0.5 kcal/mol)**

CC(=O)OCSCS(C)(=O)=O

{"ion_formed": "CC(=[OH+])OCSCS(C)(=O)=O", "atom": "O", "proton_affinity_kcal_per_mol": 206.8}
{"ion_formed": "CC(=O)OCSCS(C)(=O)=[OH+]", "atom": "O", "proton_affinity_kcal_per_mol": 205.3}
{"ion_formed": "CC(=O)OC[SH+]CS(C)(=O)=O", "atom": "S", "proton_affinity_kcal_per_mol": 187.1}

CC(=O)OCSC[N+](=O)[O-]

{"ion_formed": "CC(=[OH+])OCSC[N+](=O)[O-]", "atom": "O", "proton_affinity_kcal_per_mol": 194.8}
{"ion_formed": "CC(=O)[OH+]CSC[N+](=O)[O-]", "atom": "O", "proton_affinity_kcal_per_mol": 187.9}
{"ion_formed": "CC(=O)OC[SH+]C[N+](=O)[O-]", "atom": "S", "proton_affinity_kcal_per_mol": 183.3}

CC(=O)OCSCc1ccc([N+](=O)[O-])cc1

{"ion_formed": "CC(=[OH+])OCSCc1ccc([N+](=O)[O-])cc1", "atom": "O", "proton_affinity_kcal_per_mol": 198.3}
{"ion_formed": "CC(=O)OC[SH+]Cc1ccc([N+](=O)[O-])cc1", "atom": "S", "proton_affinity_kcal_per_mol": 193.5}
{"ion_formed": "CC(=O)[OH+]CSCc1ccc([N+](=O)[O-])cc1", "atom": "O", "proton_affinity_kcal_per_mol": 182.9}